# Binding of pairs of molecules (calculated, gas phase, best geometry found, against the relaxed molecules far apart, from a machine-learned potential, ±0.004 eV)

pair: interaction energy (eV), closest contact
COC (dimethyl ether) with FF (fluorine): -0.083, O···F 2.53 Å
Brc1ccon1 with CCl (chloromethane): -0.164, N···H 2.52 Å
CS (methanethiol) with BrBr (bromine): -0.270, S···Br 2.89 Å
COC(=O)[P@@H]C with CCO (ethanol): -0.284, O···H 2.00 Å